Computed vibrations (isolated molecules, harmonic)

COC(=O)[C@@H]1CCC[C@@H]([C@H](O)[C@H]2CCCCc3cn[nH]c32)C1, C17H26N2O3:

Harmonic vibrations (cm^-1): 28, 35, 41, 61, 78, 97, 105, 152, 157, 168, 177, 191, 202, 221, 239, 263, 276, 279, 303, 321, 358, 366, 371, 395, 432, 438, 447, 507, 511, 532, 582, 602, 629, 650, 668, 709, 716, 728, 785, 808, 825, 836, 853, 873, 878, 896, 908, 920, 932, 950, 964, 977, 990, 1007, 1034, 1055, 1068, 1076, 1086, 1103, 1118, 1121, 1130, 1134, 1145, 1167, 1174, 1186, 1190, 1198, 1215, 1217, 1224, 1239, 1254, 1265, 1273, 1287, 1294, 1311, 1313, 1333, 1335, 1342, 1350, 1362, 1370, 1373, 1382, 1384, 1385, 1393, 1397, 1405, 1414, 1422, 1428, 1452, 1478, 1479, 1491, 1493, 1494, 1496, 1497, 1505, 1508, 1509, 1512, 1536, 1627, 1777, 3003, 3007, 3014, 3018, 3022, 3024, 3031, 3032, 3038, 3041, 3042, 3054, 3056, 3065, 3069, 3080, 3082, 3090, 3103, 3104, 3111, 3147, 3180, 3237, 3652, 3818
Zero-point energy: 1109 kJ/mol
Entropy at 298.15 K (vibrations below 60 cm^-1 counted as 60): 617.3 J/(mol K)
Rotational constants (GHz): 0.549, 0.156, 0.132

COC(=O)[C@@H]1CCC[C@@H](/C=N/O)O1, C8H13NO4:

Harmonic vibrations (cm^-1): 30, 50, 76, 106, 149, 155, 160, 196, 249, 272, 311, 351, 363, 403, 409, 423, 490, 532, 573, 622, 681, 796, 832, 877, 886, 908, 937, 966, 981, 986, 1028, 1069, 1089, 1117, 1153, 1176, 1186, 1203, 1213, 1227, 1259, 1273, 1292, 1314, 1344, 1356, 1372, 1390, 1397, 1404, 1456, 1477, 1482, 1492, 1496, 1504, 1509, 1711, 1806, 3025, 3032, 3053, 3066, 3078, 3079, 3090, 3098, 3117, 3128, 3148, 3182, 3846
Zero-point energy: 565 kJ/mol
Entropy at 298.15 K (vibrations below 60 cm^-1 counted as 60): 475.9 J/(mol K)
Rotational constants (GHz): 1.528, 0.426, 0.370

COC(=O)[C@@H]1CCC[C@@H](/C=N\O)O1, C8H13NO4:

Harmonic vibrations (cm^-1): 31, 50, 82, 104, 150, 153, 184, 206, 257, 277, 332, 362, 377, 403, 450, 475, 552, 570, 580, 601, 713, 815, 834, 862, 876, 887, 915, 928, 947, 981, 1045, 1077, 1085, 1116, 1154, 1161, 1186, 1197, 1216, 1235, 1283, 1293, 1299, 1323, 1347, 1355, 1374, 1382, 1389, 1394, 1410, 1477, 1479, 1489, 1497, 1505, 1507, 1719, 1786, 3020, 3034, 3044, 3053, 3064, 3066, 3093, 3111, 3122, 3148, 3183, 3194, 3850
Zero-point energy: 567 kJ/mol
Entropy at 298.15 K (vibrations below 60 cm^-1 counted as 60): 469.8 J/(mol K)
Rotational constants (GHz): 1.109, 0.594, 0.467

COC(=O)[C@@H]1CCC[C@H](/C=N/O)O1, C8H13NO4:

Harmonic vibrations (cm^-1): 21, 52, 78, 102, 123, 155, 168, 204, 250, 269, 314, 314, 337, 389, 406, 421, 482, 523, 578, 622, 708, 778, 854, 866, 889, 932, 942, 948, 969, 989, 1065, 1079, 1113, 1132, 1141, 1170, 1185, 1198, 1220, 1231, 1268, 1293, 1315, 1326, 1337, 1347, 1376, 1388, 1397, 1403, 1459, 1480, 1482, 1489, 1497, 1502, 1507, 1710, 1789, 3006, 3006, 3029, 3038, 3043, 3067, 3090, 3097, 3107, 3133, 3149, 3183, 3844
Zero-point energy: 564 kJ/mol
Entropy at 298.15 K (vibrations below 60 cm^-1 counted as 60): 479.6 J/(mol K)
Rotational constants (GHz): 1.260, 0.422, 0.341

COC(=O)[C@@H]1CCC[C@H](/C=N\O)O1, C8H13NO4:

Harmonic vibrations (cm^-1): 33, 56, 88, 105, 123, 152, 177, 193, 246, 276, 297, 331, 366, 405, 422, 460, 501, 556, 580, 687, 727, 777, 854, 859, 881, 905, 916, 945, 960, 992, 1041, 1076, 1113, 1134, 1151, 1162, 1186, 1188, 1217, 1236, 1238, 1289, 1298, 1327, 1334, 1350, 1374, 1382, 1394, 1395, 1425, 1480, 1481, 1490, 1496, 1502, 1509, 1720, 1823, 2988, 2996, 3027, 3044, 3046, 3066, 3090, 3109, 3114, 3148, 3180, 3196, 3847
Zero-point energy: 565 kJ/mol
Entropy at 298.15 K (vibrations below 60 cm^-1 counted as 60): 474.9 J/(mol K)
Rotational constants (GHz): 1.838, 0.387, 0.343

COC(=O)[C@@H]1CCC[C@@H](CN[C@@H]2Cc3nccnc3CS2)C1, C16H23N3O2S:

Harmonic vibrations (cm^-1): 14, 18, 28, 34, 49, 87, 92, 135, 138, 158, 172, 187, 209, 224, 266, 271, 305, 308, 322, 353, 358, 389, 406, 447, 450, 456, 473, 509, 534, 548, 588, 604, 627, 640, 707, 715, 762, 785, 790, 807, 811, 844, 856, 869, 874, 895, 911, 922, 936, 948, 983, 986, 990, 1035, 1044, 1063, 1083, 1088, 1090, 1120, 1136, 1148, 1152, 1166, 1170, 1181, 1185, 1201, 1212, 1217, 1225, 1238, 1243, 1251, 1262, 1270, 1291, 1299, 1312, 1320, 1332, 1339, 1346, 1372, 1379, 1383, 1386, 1400, 1409, 1417, 1439, 1450, 1465, 1477, 1483, 1489, 1490, 1495, 1496, 1502, 1508, 1509, 1519, 1585, 1612, 1785, 2950, 2968, 2974, 3006, 3020, 3029, 3038, 3041, 3044, 3058, 3060, 3063, 3066, 3088, 3091, 3101, 3117, 3125, 3143, 3176, 3176, 3194, 3505
Zero-point energy: 1004 kJ/mol
Entropy at 298.15 K (vibrations below 60 cm^-1 counted as 60): 617.9 J/(mol K)
Rotational constants (GHz): 0.393, 0.160, 0.130